Reaction thermochemistry, computed (isolated molecules, 298.15 K, from a machine-learned potential, ±3 kJ/mol):

reaction                                                                                             type                                             heat of reaction (kJ/mol)
CC#CC=CC1CC1Oc1ccccc1 + 1,3-butadiene, C=CC=C ⇌ CC#CC1CC=CCC1C1CC1Oc1ccccc1                          Diels-Alder reaction with 1,3-butadiene          -142.0
CC#CC=CC1CC1Oc1ccccc1 + hydrogen, [H][H] ⇌ CC#CCCC1CC1Oc1ccccc1                                      hydrogenation of the C=C bond                    -98.1
CC#CC=CC1CC1Oc1ccccc1 + nitric acid, O[N+](=O)[O-] ⇌ CC#CC=CC1CC1Oc1cccc([N+](=O)[O-])c1 + water, O  nitration of the aromatic ring with nitric acid  -122.9
CC#CC=CC1CC1Oc1ccccc1 + chlorine, ClCl ⇌ CC#CC=CC1CC1(Cl)Oc1ccccc1 + hydrogen chloride, Cl           chlorination of a saturated carbon               -118.2
CC(=O)C1CC1C=CC(=O)O + chlorine, ClCl ⇌ O=C(O)C=CC1CC1C(=O)CCl + hydrogen chloride, Cl               chlorination of a saturated carbon               -95.5
CC(=O)C1CC1C=CC(=O)O + methane, C ⇌ CC1CC1C=CC(=O)O + acetaldehyde, CC=O                             exchange of groups with methane                  53.3
CC(=O)C1CC1C=CC(=O)O + hydrogen bromide, Br ⇌ CC(=O)C1CC1C(Br)CC(=O)O                                addition of hydrogen bromide to the C=C bond     -61.6
CC(=O)C1CC1C=CC(=O)O + hydroxylamine, NO ⇌ CC(=NO)C1CC1C=CC(=O)O + water, O                          oxime formation                                  -28.5
CC(=O)C1CC1C=CC1CCC1 + chlorine, ClCl ⇌ CC(=O)C1CC1(Cl)C=CC1CCC1 + hydrogen chloride, Cl             chlorination of a saturated carbon               -112.4
CC(=O)C1CC1C=CC1CCC1 + hydrogen, [H][H] ⇌ CC(=O)C1CC1CCC1CCC1                                        hydrogenation of the C=C bond                    -115.2
CC(=O)C1CC1C=CC1CCC1 + methylamine, CN ⇌ CN=C(C)C1CC1C=CC1CCC1 + water, O                            imine formation with methylamine                 5.2
CC(=O)C1CC1C=CC1CCC1 + hydrogen, [H][H] ⇌ CCC(C)C=CC1CC1C(C)=O                                       opening of the four-membered ring with hydrogen  -142.4